Bond lengths and angles (computed, gas phase, atoms numbered as in the SMILES, hydrogens last):

C[S@](=O)[C@H](C=O)/C=C/C(F)(F)F:

{"bond": "C1-S2", "length_angstrom": 1.796}
{"bond": "S2=O3", "length_angstrom": 1.477}
{"bond": "S2-C4", "length_angstrom": 1.864}
{"bond": "C4-C5", "length_angstrom": 1.510}
{"bond": "C5=O6", "length_angstrom": 1.207}
{"bond": "C4-C7", "length_angstrom": 1.486}
{"bond": "C7=C8", "length_angstrom": 1.331}
{"bond": "C8-C9", "length_angstrom": 1.492}
{"bond": "C9-F10", "length_angstrom": 1.333}
{"bond": "C9-F11", "length_angstrom": 1.339}
{"bond": "C9-F12", "length_angstrom": 1.340}
{"bond": "C1-H13", "length_angstrom": 1.087}
{"bond": "C1-H14", "length_angstrom": 1.088}
{"bond": "C1-H15", "length_angstrom": 1.088}
{"bond": "C4-H16", "length_angstrom": 1.091}
{"bond": "C5-H17", "length_angstrom": 1.098}
{"bond": "C7-H18", "length_angstrom": 1.082}
{"bond": "C8-H19", "length_angstrom": 1.082}

{"angle": "C1-S2-O3", "value_degrees": 106.8}
{"angle": "C1-S2-C4", "value_degrees": 97.9}
{"angle": "O3-S2-C4", "value_degrees": 106.6}
{"angle": "S2-C4-C5", "value_degrees": 107.4}
{"angle": "S2-C4-C7", "value_degrees": 109.6}
{"angle": "C5-C4-C7", "value_degrees": 114.4}
{"angle": "C4-C5-O6", "value_degrees": 122.6}
{"angle": "C4-C7-C8", "value_degrees": 122.6}
{"angle": "C7-C8-C9", "value_degrees": 122.6}
{"angle": "C8-C9-F10", "value_degrees": 112.8}
{"angle": "C8-C9-F11", "value_degrees": 111.0}
{"angle": "C8-C9-F12", "value_degrees": 110.9}
{"angle": "F10-C9-F11", "value_degrees": 107.6}
{"angle": "F10-C9-F12", "value_degrees": 107.4}

C[S@](=O)[C@H](C=O)/C=C\C(F)(F)F:

{"bond": "C1-S2", "length_angstrom": 1.797}
{"bond": "S2=O3", "length_angstrom": 1.478}
{"bond": "S2-C4", "length_angstrom": 1.865}
{"bond": "C4-C5", "length_angstrom": 1.510}
{"bond": "C5=O6", "length_angstrom": 1.208}
{"bond": "C4-C7", "length_angstrom": 1.488}
{"bond": "C7=C8", "length_angstrom": 1.335}
{"bond": "C8-C9", "length_angstrom": 1.493}
{"bond": "C9-F10", "length_angstrom": 1.336}
{"bond": "C9-F11", "length_angstrom": 1.339}
{"bond": "C9-F12", "length_angstrom": 1.339}
{"bond": "C1-H13", "length_angstrom": 1.088}
{"bond": "C1-H14", "length_angstrom": 1.087}
{"bond": "C1-H15", "length_angstrom": 1.087}
{"bond": "C4-H16", "length_angstrom": 1.088}
{"bond": "C5-H17", "length_angstrom": 1.098}
{"bond": "C7-H18", "length_angstrom": 1.083}
{"bond": "C8-H19", "length_angstrom": 1.081}

{"angle": "C1-S2-O3", "value_degrees": 106.7}
{"angle": "C1-S2-C4", "value_degrees": 97.8}
{"angle": "O3-S2-C4", "value_degrees": 106.4}
{"angle": "S2-C4-C5", "value_degrees": 107.3}
{"angle": "S2-C4-C7", "value_degrees": 110.0}
{"angle": "C5-C4-C7", "value_degrees": 113.4}
{"angle": "C4-C5-O6", "value_degrees": 123.1}
{"angle": "C4-C7-C8", "value_degrees": 128.5}
{"angle": "C7-C8-C9", "value_degrees": 127.9}
{"angle": "C8-C9-F10", "value_degrees": 114.1}
{"angle": "C8-C9-F11", "value_degrees": 110.3}
{"angle": "C8-C9-F12", "value_degrees": 110.8}
{"angle": "F10-C9-F11", "value_degrees": 107.2}
{"angle": "F10-C9-F12", "value_degrees": 107.2}

C[S@](=O)[C@H](C=O)/C=C/C(N)=O:

{"bond": "C1-S2", "length_angstrom": 1.795}
{"bond": "S2=O3", "length_angstrom": 1.479}
{"bond": "S2-C4", "length_angstrom": 1.865}
{"bond": "C4-C5", "length_angstrom": 1.510}
{"bond": "C5=O6", "length_angstrom": 1.207}
{"bond": "C4-C7", "length_angstrom": 1.484}
{"bond": "C7=C8", "length_angstrom": 1.335}
{"bond": "C8-C9", "length_angstrom": 1.490}
{"bond": "C9-N10", "length_angstrom": 1.360}
{"bond": "C9=O11", "length_angstrom": 1.216}
{"bond": "C1-H12", "length_angstrom": 1.087}
{"bond": "C1-H13", "length_angstrom": 1.088}
{"bond": "C1-H14", "length_angstrom": 1.088}
{"bond": "C4-H15", "length_angstrom": 1.091}
{"bond": "C5-H16", "length_angstrom": 1.098}
{"bond": "C7-H17", "length_angstrom": 1.083}
{"bond": "C8-H18", "length_angstrom": 1.084}
{"bond": "N10-H19", "length_angstrom": 1.003}
{"bond": "N10-H20", "length_angstrom": 1.001}

{"angle": "C1-S2-O3", "value_degrees": 106.8}
{"angle": "C1-S2-C4", "value_degrees": 97.8}
{"angle": "O3-S2-C4", "value_degrees": 106.8}
{"angle": "S2-C4-C5", "value_degrees": 107.1}
{"angle": "S2-C4-C7", "value_degrees": 109.0}
{"angle": "C5-C4-C7", "value_degrees": 115.1}
{"angle": "C4-C5-O6", "value_degrees": 122.8}
{"angle": "C4-C7-C8", "value_degrees": 123.3}
{"angle": "C7-C8-C9", "value_degrees": 119.9}
{"angle": "C8-C9-N10", "value_degrees": 114.5}
{"angle": "C8-C9-O11", "value_degrees": 122.9}
{"angle": "N10-C9-O11", "value_degrees": 122.6}

C[S@](=O)[C@H](C=O)/C=C\C(N)=O:

{"bond": "C1-S2", "length_angstrom": 1.793}
{"bond": "S2=O3", "length_angstrom": 1.492}
{"bond": "S2-C4", "length_angstrom": 1.841}
{"bond": "C4-C5", "length_angstrom": 1.512}
{"bond": "C5=O6", "length_angstrom": 1.206}
{"bond": "C4-C7", "length_angstrom": 1.499}
{"bond": "C7=C8", "length_angstrom": 1.336}
{"bond": "C8-C9", "length_angstrom": 1.496}
{"bond": "C9-N10", "length_angstrom": 1.354}
{"bond": "C9=O11", "length_angstrom": 1.219}
{"bond": "C1-H12", "length_angstrom": 1.089}
{"bond": "C1-H13", "length_angstrom": 1.087}
{"bond": "C1-H14", "length_angstrom": 1.086}
{"bond": "C4-H15", "length_angstrom": 1.094}
{"bond": "C5-H16", "length_angstrom": 1.103}
{"bond": "C7-H17", "length_angstrom": 1.084}
{"bond": "C8-H18", "length_angstrom": 1.081}
{"bond": "N10-H19", "length_angstrom": 1.016}
{"bond": "N10-H20", "length_angstrom": 1.005}

{"angle": "C1-S2-O3", "value_degrees": 105.7}
{"angle": "C1-S2-C4", "value_degrees": 97.2}
{"angle": "O3-S2-C4", "value_degrees": 104.8}
{"angle": "S2-C4-C5", "value_degrees": 111.7}
{"angle": "S2-C4-C7", "value_degrees": 108.7}
{"angle": "C5-C4-C7", "value_degrees": 110.0}
{"angle": "C4-C5-O6", "value_degrees": 124.4}
{"angle": "C4-C7-C8", "value_degrees": 126.0}
{"angle": "C7-C8-C9", "value_degrees": 127.3}
{"angle": "C8-C9-N10", "value_degrees": 116.6}
{"angle": "C8-C9-O11", "value_degrees": 119.5}
{"angle": "N10-C9-O11", "value_degrees": 124.0}

C[S@](=O)[C@@H](C=O)/C=C/C(N)=O:

{"bond": "C1-S2", "length_angstrom": 1.793}
{"bond": "S2=O3", "length_angstrom": 1.478}
{"bond": "S2-C4", "length_angstrom": 1.880}
{"bond": "C4-C5", "length_angstrom": 1.506}
{"bond": "C5=O6", "length_angstrom": 1.207}
{"bond": "C4-C7", "length_angstrom": 1.480}
{"bond": "C7=C8", "length_angstrom": 1.335}
{"bond": "C8-C9", "length_angstrom": 1.489}
{"bond": "C9-N10", "length_angstrom": 1.362}
{"bond": "C9=O11", "length_angstrom": 1.216}
{"bond": "C1-H12", "length_angstrom": 1.089}
{"bond": "C1-H13", "length_angstrom": 1.087}
{"bond": "C1-H14", "length_angstrom": 1.087}
{"bond": "C4-H15", "length_angstrom": 1.091}
{"bond": "C5-H16", "length_angstrom": 1.102}
{"bond": "C7-H17", "length_angstrom": 1.083}
{"bond": "C8-H18", "length_angstrom": 1.083}
{"bond": "N10-H19", "length_angstrom": 1.004}
{"bond": "N10-H20", "length_angstrom": 1.002}

{"angle": "C1-S2-O3", "value_degrees": 106.7}
{"angle": "C1-S2-C4", "value_degrees": 97.7}
{"angle": "O3-S2-C4", "value_degrees": 105.5}
{"angle": "S2-C4-C5", "value_degrees": 106.6}
{"angle": "S2-C4-C7", "value_degrees": 110.6}
{"angle": "C5-C4-C7", "value_degrees": 115.5}
{"angle": "C4-C5-O6", "value_degrees": 123.2}
{"angle": "C4-C7-C8", "value_degrees": 122.3}
{"angle": "C7-C8-C9", "value_degrees": 119.9}
{"angle": "C8-C9-N10", "value_degrees": 114.3}
{"angle": "C8-C9-O11", "value_degrees": 123.1}
{"angle": "N10-C9-O11", "value_degrees": 122.6}

C[S@](=O)[C@@H](C=O)/C=C/C1CC1:

{"bond": "C1-S2", "length_angstrom": 1.796}
{"bond": "S2=O3", "length_angstrom": 1.482}
{"bond": "S2-C4", "length_angstrom": 1.846}
{"bond": "C4-C5", "length_angstrom": 1.508}
{"bond": "C5=O6", "length_angstrom": 1.208}
{"bond": "C4-C7", "length_angstrom": 1.493}
{"bond": "C7=C8", "length_angstrom": 1.336}
{"bond": "C8-C9", "length_angstrom": 1.468}
{"bond": "C9-C10", "length_angstrom": 1.510}
{"bond": "C10-C11", "length_angstrom": 1.496}
{"bond": "C11-C9", "length_angstrom": 1.510}
{"bond": "C1-H12", "length_angstrom": 1.089}
{"bond": "C1-H13", "length_angstrom": 1.087}
{"bond": "C1-H14", "length_angstrom": 1.087}
{"bond": "C4-H15", "length_angstrom": 1.091}
{"bond": "C5-H16", "length_angstrom": 1.101}
{"bond": "C7-H17", "length_angstrom": 1.085}
{"bond": "C8-H18", "length_angstrom": 1.087}
{"bond": "C9-H19", "length_angstrom": 1.081}
{"bond": "C10-H20", "length_angstrom": 1.079}
{"bond": "C10-H21", "length_angstrom": 1.080}
{"bond": "C11-H22", "length_angstrom": 1.080}
{"bond": "C11-H23", "length_angstrom": 1.079}

{"angle": "C1-S2-O3", "value_degrees": 107.0}
{"angle": "C1-S2-C4", "value_degrees": 98.0}
{"angle": "O3-S2-C4", "value_degrees": 106.6}
{"angle": "S2-C4-C5", "value_degrees": 109.1}
{"angle": "S2-C4-C7", "value_degrees": 107.3}
{"angle": "C5-C4-C7", "value_degrees": 111.9}
{"angle": "C4-C5-O6", "value_degrees": 123.0}
{"angle": "C4-C7-C8", "value_degrees": 123.4}
{"angle": "C7-C8-C9", "value_degrees": 124.4}
{"angle": "C8-C9-C10", "value_degrees": 118.9}
{"angle": "C8-C9-C11", "value_degrees": 118.9}
{"angle": "C10-C9-C11", "value_degrees": 59.4}
{"angle": "C9-C10-C11", "value_degrees": 60.3}
{"angle": "C10-C11-C9", "value_degrees": 60.3}